Enthalpies of isomers, computed (gas phase, 298.15 K)

**C7H9NO3 (±2 kJ/mol)**

isomer: enthalpy above the lowest of these (kJ/mol)
C=C/C=C(\NC(C)=O)C(=O)O: 0.0
C=C/C=C(\C(N)=O)C(=O)OC: 30.2
C=C/C=C(\N)C(=O)OC(C)=O: 41.7

**C15H28F3N2O2P (±1.4 kJ/mol)**

CNC[P@](CC(F)(F)F)[C@H]1[C@@H](CO)CCC[C@H]2CCN[C@H](O)[C@@H]21: 0.0
CNC[P@](CC(F)(F)F)[C@H]1[C@H](CO)CCC[C@H]2CCN[C@H](O)[C@H]21: 6.3
CNC[P@](CC(F)(F)F)[C@H]1[C@H](CO)CCC[C@@H]2CCN[C@H](O)[C@@H]21: 13.4
CNC[P@](CC(F)(F)F)[C@H]1[C@H](CO)CCC[C@@H]2CCN[C@H](O)[C@H]21: 24.5

**C6H10OS2 (±0.8 kJ/mol)**

CS[C@H]1CC[C@@H](C=O)S1: 0.0
CS[C@H]1CC[C@H](C=O)S1: 0.1

**C11H20O2 (±2 kJ/mol)**

OCC[C@H]1CC[C@@H]2CCOC[C@H]2C1: 0.0
OCC[C@H]1CCC[C@H]2OCCC[C@H]12: 1.6
CCO[C@H]1CO[C@@H]2CCCC[C@H]2C1: 14.3
OCCO[C@H]1CCC[C@H]2CCC[C@@H]21: 15.2
CO[C@H]1CCC[C@@H]1C(C)(C)CC=O: 53.3

**C4H5BrO2 (±0.7 kJ/mol)**

COC(=O)/C=C/Br: 0.0
COC(=O)/C=C\Br: 12.2

**C7H12O3S (±0.9 kJ/mol)**

CS/C(O)=C/C(=O)CCCO: 0.0
CS/C(O)=C\C(=O)CCCO: 52.2